# Calculated vibrations (isolated molecules, harmonic)

## O=S(=O)(c1ccccc1)[C@H]1C[C@@]2(OC(F)(F)F)SCN[C@@H]12, C12H12F3NO3S2

Frequencies (harmonic, cm-1): 26, 32, 38, 53, 54, 88, 124, 161, 179, 190, 195, 232, 274, 284, 298, 315, 336, 395, 406, 409, 413, 464, 478, 507, 540, 554, 589, 618, 623, 630, 670, 672, 694, 701, 711, 740, 772, 804, 855, 864, 882, 916, 944, 954, 998, 999, 1013, 1016, 1017, 1042, 1046, 1069, 1085, 1101, 1108, 1114, 1152, 1178, 1180, 1187, 1201, 1202, 1215, 1235, 1267, 1274, 1283, 1290, 1304, 1313, 1326, 1348, 1351, 1372, 1480, 1481, 1499, 1518, 1522, 1631, 1636, 3080, 3090, 3107, 3113, 3157, 3186, 3188, 3198, 3205, 3212, 3216, 3492
Zero-point energy: 6.508 eV
Entropy at 298.15 K (vibrations below 60 cm^-1 counted as 60): 580.2 J/(mol K)
Rotational constants (GHz): 0.491, 0.157, 0.146

## CCC(=O)[C@H](OC#CO)[C@@H](Br)N(C)c1nc(Br)cn1[Si](C)(C)C, C14H21Br2N3O3Si

Frequencies (harmonic, cm-1): 16, 23, 27, 31, 46, 65, 67, 72, 82, 92, 116, 130, 141, 162, 167, 173, 176, 180, 185, 188, 194, 204, 216, 219, 223, 228, 231, 240, 252, 262, 274, 289, 301, 317, 339, 366, 373, 451, 456, 477, 519, 557, 569, 637, 646, 656, 680, 687, 705, 708, 730, 757, 771, 776, 783, 788, 813, 844, 867, 876, 877, 967, 992, 1012, 1049, 1078, 1093, 1109, 1121, 1143, 1158, 1175, 1184, 1211, 1230, 1261, 1282, 1288, 1294, 1296, 1302, 1308, 1315, 1338, 1367, 1393, 1404, 1418, 1434, 1444, 1454, 1459, 1461, 1462, 1467, 1472, 1480, 1499, 1503, 1510, 1527, 1538, 1558, 1775, 2425, 3027, 3031, 3032, 3036, 3040, 3055, 3081, 3085, 3109, 3110, 3114, 3116, 3120, 3122, 3133, 3135, 3139, 3143, 3153, 3288, 3815
Zero-point energy: 9.202 eV
Entropy at 298.15 K (vibrations below 60 cm^-1 counted as 60): 781.7 J/(mol K)
Rotational constants (GHz): 0.185, 0.125, 0.082

## C#C[C@H]1C[C@]2(O)CCC[C@@H]2CCN1/C=N\O, C12H18N2O2

Frequencies (harmonic, cm-1): 43, 53, 64, 118, 138, 151, 195, 230, 237, 260, 292, 314, 342, 359, 368, 404, 429, 432, 450, 486, 502, 533, 565, 581, 605, 646, 672, 693, 713, 761, 818, 854, 868, 876, 903, 914, 922, 925, 950, 976, 986, 1009, 1036, 1054, 1061, 1092, 1114, 1130, 1159, 1186, 1202, 1219, 1229, 1260, 1265, 1280, 1302, 1316, 1326, 1334, 1350, 1354, 1367, 1377, 1384, 1394, 1404, 1421, 1426, 1428, 1469, 1479, 1484, 1493, 1504, 1511, 1717, 2167, 3010, 3032, 3035, 3040, 3047, 3052, 3065, 3069, 3095, 3098, 3105, 3109, 3123, 3152, 3182, 3455, 3792, 3854
Zero-point energy: 7.951 eV
Entropy at 298.15 K (vibrations below 60 cm^-1 counted as 60): 506.5 J/(mol K)
Rotational constants (GHz): 0.815, 0.407, 0.378